Enthalpies of homolysis (computed, gas phase, 298.15 K, some bonds left out, ±0.5 kcal/mol):

**C#CC1CCN(Br)C1**

bond: radicals formed | enthalpy of homolysis (kcal/mol)
C-H: [C]#CC1CCN(Br)C1 + [H] (hydrogen atom) | 133.2
C-C: [C]#C + BrN1C[CH]CC1 | 122.3
C-H: C#CC1[CH]CN(Br)C1 + [H] (hydrogen atom) | 98.9
C-H: C#C[C]1CCN(Br)C1 + [H] (hydrogen atom) | 86.1
Br-N: C#CC1CC[N]C1 + [Br] (bromine atom) | 44.7

**CC(=O)N1CC1C**

C-H: CC(=O)N1[CH]C1C + [H] (hydrogen atom) | 105.5
C-H: C[C]1CN1C(C)=O + [H] (hydrogen atom) | 103.6
C-H: [CH2]C1CN1C(C)=O + [H] (hydrogen atom) | 99.7
C-H: [CH2]C(=O)N1CC1C + [H] (hydrogen atom) | 97.2
C-C: CC(=O)N1[CH]C1 + [CH3] (methyl radical) | 97.0
C-C: [CH3] (methyl radical) + CC1CN1[C]=O | 88.8
C-N: C[C]=O (acetyl radical) + CC1C[N]1 | 84.2

**COc1cc(C=O)on1**

C-H: COc1[c]c(C=O)on1 + [H] (hydrogen atom) | 123.3
C-O: C[O] (methoxy radical) + O=Cc1c[c]no1 | 109.0
C-C: COc1c[c]on1 + [CH]=O (formyl radical) | 101.8
C-H: [CH2]Oc1cc(C=O)on1 + [H] (hydrogen atom) | 100.0
C-H: COc1cc([C]=O)on1 + [H] (hydrogen atom) | 92.4
C-O: [CH3] (methyl radical) + [O]c1cc(C=O)on1 | 73.5

**CC(=O)Oc1cc(O)oc1OC(C)=O**

C-H: CC(=O)Oc1[c]c(O)oc1OC(C)=O + [H] (hydrogen atom) | 120.5
C-O: CC(=O)Oc1c[c]oc1OC(C)=O + [OH] (hydroxyl radical) | 117.9
C-O: CC(=O)Oc1[c]oc(O)c1 + CC([O])=O | 105.9
C-O: CC([O])=O + CC(=O)Oc1[c]cc(O)o1 | 104.9
C-H: [CH2]C(=O)Oc1cc(O)oc1OC(C)=O + [H] (hydrogen atom) | 98.6
C-H: [CH2]C(=O)Oc1oc(O)cc1OC(C)=O + [H] (hydrogen atom) | 98.6
C-C: CC(=O)Oc1cc(O)oc1O[C]=O + [CH3] (methyl radical) | 97.8
C-C: [CH3] (methyl radical) + CC(=O)Oc1oc(O)cc1O[C]=O | 95.8
C-O: C[C]=O (acetyl radical) + CC(=O)Oc1oc(O)cc1[O] | 66.6
O-H: CC(=O)Oc1cc([O])oc1OC(C)=O + [H] (hydrogen atom) | 64.0
C-O: CC(=O)Oc1cc(O)oc1[O] + C[C]=O (acetyl radical) | 48.3

**C=CC1CC1S(C)=O**

C-H: [CH]=CC1CC1S(C)=O + [H] (hydrogen atom) | 111.0
C-C: [CH]=C (vinyl radical) + CS(=O)C1[CH]C1 | 110.1
C-H: C=CC1[CH]C1S(C)=O + [H] (hydrogen atom) | 108.9
C-H: C=[C]C1CC1S(C)=O + [H] (hydrogen atom) | 106.6
C-H: C=CC1C[C]1S(C)=O + [H] (hydrogen atom) | 105.5
C-H: [CH2]S(=O)C1CC1C=C + [H] (hydrogen atom) | 102.3
C-H: C=C[C]1CC1S(C)=O + [H] (hydrogen atom) | 95.9
C-S: C=CC1[CH]C1 + C[S]=O | 63.1
C-S: C=CC1CC1[S]=O + [CH3] (methyl radical) | 54.0

**CC(C)c1ccc2ccc(S)nc2c1**

C-H: CC(C)c1[c]c2nc(S)ccc2cc1 + [H] (hydrogen atom) | 114.7
C-H: CC(C)c1ccc2c[c]c(S)nc2c1 + [H] (hydrogen atom) | 113.6
C-H: CC(C)c1c[c]c2ccc(S)nc2c1 + [H] (hydrogen atom) | 112.7
C-H: CC(C)c1ccc2[c]cc(S)nc2c1 + [H] (hydrogen atom) | 112.5
C-H: CC(C)c1[c]cc2ccc(S)nc2c1 + [H] (hydrogen atom) | 112.4
C-H: [CH2]C(C)c1ccc2ccc(S)nc2c1 + [H] (hydrogen atom) | 101.6
C-C: C[CH]C (isopropyl radical) + Sc1ccc2cc[c]cc2n1 | 101.4
S-H: CC(C)c1ccc2ccc([S])nc2c1 + [H] (hydrogen atom) | 86.7
C-H: C[C](C)c1ccc2ccc(S)nc2c1 + [H] (hydrogen atom) | 86.1
C-S: CC(C)c1ccc2cc[c]nc2c1 + [SH] (sulfanyl radical) | 84.6
C-C: [CH3] (methyl radical) + C[CH]c1ccc2ccc(S)nc2c1 | 75.7

**CC(=O)c1nnsc1SCc1ccccc1**

C-H: CC(=O)c1nnsc1SCc1[c]cccc1 + [H] (hydrogen atom) | 113.1
C-H: CC(=O)c1nnsc1SCc1c[c]ccc1 + [H] (hydrogen atom) | 112.8
C-H: CC(=O)c1nnsc1SCc1cc[c]cc1 + [H] (hydrogen atom) | 111.7
C-C: C[C]=O (acetyl radical) + [c]1nnsc1SCc1ccccc1 | 102.8
C-C: [CH2]Sc1snnc1C(C)=O + [c]1ccccc1 (phenyl radical) | 101.2
C-H: [CH2]C(=O)c1nnsc1SCc1ccccc1 + [H] (hydrogen atom) | 95.8
C-S: CC(=O)c1[c]snn1 + [S]Cc1ccccc1 | 95.7
C-C: [CH3] (methyl radical) + O=[C]c1nnsc1SCc1ccccc1 | 88.3
C-H: CC(=O)c1nnsc1S[CH]c1ccccc1 + [H] (hydrogen atom) | 88.0
C-S: CC(=O)c1nnsc1[S] + [CH2]c1ccccc1 (benzyl radical) | 57.8

**Cc1nc[nH]c1O**

C-H: Cc1n[c][nH]c1O + [H] (hydrogen atom) | 116.2
C-O: Cc1[c][nH]cn1 + [OH] (hydroxyl radical) | 114.6
C-C: [CH3] (methyl radical) + Oc1[c]nc[nH]1 | 109.8
C-H: [CH2]c1nc[nH]c1O + [H] (hydrogen atom) | 89.6
N-H: CC1=C(O)[N]C=N1 + [H] (hydrogen atom) | 78.8
O-H: Cc1nc[nH]c1[O] + [H] (hydrogen atom) | 67.1